**Acidities, calculated (isolated molecules, 298.15 K, ±1.9 kJ/mol)**

C#CCC=NCCO

ion formed: atom, deprotonation enthalpy (kJ/mol)
C#CCC=NCC[O-]: O, 1547.7
[C-]#CCC=NCCO: C, 1549.6

C#CCC=NCCc1ccccc1

[C-]#CCC=NCCc1ccccc1: C, 1559.1

C#CCC=NCCl

[C-]#CCC=NCCl: C, 1554.0

C#CCC=NCOC

[C-]#CCC=NCOC: C, 1568.6

C#CCC=NCSC

[C-]#CCC=NCSC: C, 1564.6

C#CCC=NC[N+](=O)[O-]

C#CCC=N[CH-][N+](=O)[O-]: C, 1432.6
[C-]#CCC=NC[N+](=O)[O-]: C, 1532.6

C#CCC=NCc1ccccc1

[C-]#CCC=NCc1ccccc1: C, 1567.3

C#CCN=CCBr

[C-]#CCN=CCBr: C, 1551.3